**Molecules in contact, computed (gas phase, best geometry found, against the relaxed molecules far apart, machine-learned potential, ±0.4 kJ/mol)**

pair: energy gained on contact (kJ/mol)
formamide, NC=O with neopentane, CC(C)(C)C: 12
C=CC/C=C/O with hydrogen sulfide, S: 15
CC/C=C/O with formaldehyde, C=O: 24
NC(=O)/C=C/Cl with bromomethane, CBr: 25
acetonitrile, CC#N with hydrogen peroxide, OO: 27
O=C1NC[C@@H]1[SiH3] with benzonitrile, N#Cc1ccccc1: 37
CS[C@@H](C)C#N with hydrogen fluoride, F: 37
N-methylacetamide, CNC(C)=O with hydrogen peroxide, OO: 45

23
NC=O and CC(C)(C)C, energy gained on contact 12 kJ/mol
N 2.6544 0.2989 -1.7738
C 3.3497 0.5899 -0.6507
O 2.8904 0.5608 0.4706
H 1.6852 0.0452 -1.7022
H 3.0890 0.3503 -2.6740
H 4.3952 0.8617 -0.8552
C -0.2145 -1.3129 -0.1068
C -1.0648 -0.1596 0.4210
C -0.6334 1.1423 -0.2503
C -0.8608 -0.0370 1.9287
C -2.5358 -0.4283 0.1181
H -0.3183 -1.4069 -1.1914
H -0.5281 -2.2601 0.3345
H 0.8373 -1.1585 0.1382
H -1.2434 1.9775 0.0972
H -0.7499 1.0778 -1.3353
H 0.4093 1.3659 -0.0209
H -1.1543 -0.9574 2.4363
H 0.1867 0.1615 2.1579
H -1.4610 0.7784 2.3354
H -2.7028 -0.5186 -0.9568
H -2.8673 -1.3546 0.5899
H -3.1628 0.3837 0.4896

17
C=CC/C=C/O and S, energy gained on contact 15 kJ/mol
C -2.4449 0.8138 0.6874
C -1.7625 1.7418 0.0190
C -0.3021 1.6619 -0.3347
C 0.3320 0.3326 -0.0743
C 1.3149 0.1618 0.8098
O 1.9463 -1.0046 1.1036
H -1.9690 -0.0927 1.0354
H -3.4938 0.9465 0.9087
H -2.2754 2.6413 -0.3038
H -0.1943 1.9254 -1.3913
H 0.2376 2.4378 0.2160
H -0.0451 -0.5239 -0.6241
H 1.7083 0.9820 1.3954
H 1.5969 -1.7044 0.5365
S 1.2244 -3.5454 -1.0882
H 2.4507 -4.0034 -0.8156
H 1.6761 -2.7705 -2.0799

17
CC/C=C/O and C=O, energy gained on contact 24 kJ/mol
C -2.3595 -1.0933 -0.0194
C -1.6807 0.1449 0.5458
C -0.1813 0.0815 0.5920
C 0.5465 -0.9662 0.2005
O 1.9039 -1.0561 0.2324
H -2.1269 -1.9767 0.5745
H -2.0425 -1.2847 -1.0445
H -3.4408 -0.9678 -0.0217
H -2.0564 0.3299 1.5556
H -1.9811 1.0174 -0.0409
H 0.3351 0.9481 0.9924
H 0.1047 -1.8704 -0.1920
H 2.2711 -0.2116 0.5315
C 2.6733 1.7277 -0.9945
O 2.9285 1.5970 0.1802
H 2.1681 0.9330 -1.5596
H 2.9383 2.6472 -1.5323